# Conformers (computed, isolated molecules, atoms numbered as in the SMILES, hydrogens last, ±0.1 kcal/mol)

## C[Si](C)(C)/C=C/C=C\C=C\C1CCC1

conformer,shape,ΔE (kcal/mol)
1,C1-Si2-C5-C6 -3°; C5-C6-C7-C8 179°; C7-C8-C9-C10 -180°; C9-C10-C11-C12 -128°,0.00
2,C1-Si2-C5-C6 119°; C5-C6-C7-C8 179°; C7-C8-C9-C10 -180°; C9-C10-C11-C12 -9°,0.38
3,C1-Si2-C5-C6 119°; C5-C6-C7-C8 -180°; C7-C8-C9-C10 179°; C9-C10-C11-C12 8°,0.39
4,C1-Si2-C5-C6 123°; C5-C6-C7-C8 -178°; C7-C8-C9-C10 179°; C9-C10-C11-C12 -11°,0.41

## C[Si](C)(C)/C=C/C=C/C=C/CF

conformer,shape,ΔE (kcal/mol)
1,C1-Si2-C5-C6 -179°; C5-C6-C7-C8 -180°; C7-C8-C9-C10 -179°; C9-C10-C11-F12 121°,0.00
2,C1-Si2-C5-C6 121°; C5-C6-C7-C8 -25°; C7-C8-C9-C10 180°; C9-C10-C11-F12 121°,1.95
3,C1-Si2-C5-C6 120°; C5-C6-C7-C8 180°; C7-C8-C9-C10 26°; C9-C10-C11-F12 119°,2.02
4,C1-Si2-C5-C6 4°; C5-C6-C7-C8 -178°; C7-C8-C9-C10 -27°; C9-C10-C11-F12 0°,2.15
5,C1-Si2-C5-C6 115°; C5-C6-C7-C8 17°; C7-C8-C9-C10 180°; C9-C10-C11-F12 -2°,2.20

## C[Si](C)(C)/C=C/C=C\C=C/CF

conformer,shape,ΔE (kcal/mol)
1,C1-Si2-C5-C6 -3°; C5-C6-C7-C8 179°; C7-C8-C9-C10 -180°; C9-C10-C11-F12 -1°,0.00
2,C1-Si2-C5-C6 62°; C5-C6-C7-C8 179°; C7-C8-C9-C10 178°; C9-C10-C11-F12 132°,0.03
3,C1-Si2-C5-C6 -4°; C5-C6-C7-C8 -176°; C7-C8-C9-C10 51°; C9-C10-C11-F12 134°,0.09
4,C1-Si2-C5-C6 60°; C5-C6-C7-C8 -180°; C7-C8-C9-C10 -180°; C9-C10-C11-F12 0°,1.17
5,C1-Si2-C5-C6 60°; C5-C6-C7-C8 -174°; C7-C8-C9-C10 51°; C9-C10-C11-F12 134°,1.20

## C[Si](C)(C)/C=C/C=C\C=C\CF

conformer,shape,ΔE (kcal/mol)
1,C1-Si2-C5-C6 0°; C5-C6-C7-C8 -180°; C7-C8-C9-C10 -179°; C9-C10-C11-F12 121°,0.00
2,C1-Si2-C5-C6 2°; C5-C6-C7-C8 175°; C7-C8-C9-C10 -42°; C9-C10-C11-F12 -119°,2.98
3,C1-Si2-C5-C6 124°; C5-C6-C7-C8 -41°; C7-C8-C9-C10 174°; C9-C10-C11-F12 119°,3.02
4,C1-Si2-C5-C6 121°; C5-C6-C7-C8 42°; C7-C8-C9-C10 -174°; C9-C10-C11-F12 122°,3.10

## C[Si](C)(C)/C=C/C=C/C=C\CO

conformer,shape,ΔE (kcal/mol)
1,C1-Si2-C5-C6 -3°; C5-C6-C7-C8 -180°; C7-C8-C9-C10 178°; C9-C10-C11-O12 62°; C10-C11-O12-H30 46°,0.00
2,C1-Si2-C5-C6 -62°; C5-C6-C7-C8 -180°; C7-C8-C9-C10 -179°; C9-C10-C11-O12 -121°; C10-C11-O12-H30 54°,0.20
3,C1-Si2-C5-C6 0°; C5-C6-C7-C8 -179°; C7-C8-C9-C10 35°; C9-C10-C11-O12 141°; C10-C11-O12-H30 -60°,1.71
4,C1-Si2-C5-C6 180°; C5-C6-C7-C8 180°; C7-C8-C9-C10 -180°; C9-C10-C11-O12 0°; C10-C11-O12-H30 -180°,2.20
5,C1-Si2-C5-C6 118°; C5-C6-C7-C8 179°; C7-C8-C9-C10 -35°; C9-C10-C11-O12 -142°; C10-C11-O12-H30 -68°,2.88

## C[Si](C)(C)/C=C/C=C\C=C\CO

conformer,shape,ΔE (kcal/mol)
1,C1-Si2-C5-C6 -1°; C5-C6-C7-C8 179°; C7-C8-C9-C10 -179°; C9-C10-C11-O12 120°; C10-C11-O12-H30 -55°,0.00
2,C1-Si2-C5-C6 -1°; C5-C6-C7-C8 180°; C7-C8-C9-C10 -180°; C9-C10-C11-O12 0°; C10-C11-O12-H30 -180°,0.71
3,C1-Si2-C5-C6 180°; C5-C6-C7-C8 -180°; C7-C8-C9-C10 180°; C9-C10-C11-O12 -120°; C10-C11-O12-H30 54°,1.18
4,C1-Si2-C5-C6 120°; C5-C6-C7-C8 180°; C7-C8-C9-C10 -179°; C9-C10-C11-O12 118°; C10-C11-O12-H30 63°,1.45
5,C1-Si2-C5-C6 -177°; C5-C6-C7-C8 179°; C7-C8-C9-C10 -179°; C9-C10-C11-O12 7°; C10-C11-O12-H30 63°,1.52